**Bonds broken and formed, calculated (gas phase, 298.15 K, bond dissociation enthalpies in kJ/mol, from a machine-learned potential, ±2 kJ/mol)**

CC(C)c1ccnc(N)c1 + Cl → CC(C)c1ccnc(N)c1Cl + [H][H]: ΔH 59.9 kJ/mol
  broken: C-H in CC(C)c1ccnc(N)c1 471.1, Cl-H in Cl 431.1
  formed: C-Cl in CC(C)c1ccnc(N)c1Cl 406.9, H-H in [H][H] 435.4

c1ccc(Cc2cncs2)cc1 + O → Oc1ccccc1 + Cc1cncs1: ΔH 33.8 kJ/mol
  broken: C-C in c1ccc(Cc2cncs2)cc1 372.4, O-H in O 496.4
  formed: C-O in Oc1ccccc1 465.9, C-H in Cc1cncs1 369.1

NCNC(=O)OCO + CCl → CN + O=C(NCCl)OCO: ΔH 17.6 kJ/mol
  broken: N-C in NCNC(=O)OCO 350.1, C-Cl in CCl 349.7
  formed: N-C in CN 352.4, C-Cl in O=C(NCCl)OCO 329.8

SC1COC(Cc2ccccc2)C1 + O → OCc1ccccc1 + SC1CCOC1: ΔH 80.2 kJ/mol
  broken: C-C in SC1COC(Cc2ccccc2)C1 314.8, O-H in O 496.4
  formed: C-O in OCc1ccccc1 340.2, C-H in SC1CCOC1 390.8

NC(=O)C1CCO1 + O → OC1CCO1 + NC=O: ΔH 45.1 kJ/mol
  broken: C-C in NC(=O)C1CCO1 361.3, O-H in O 496.4
  formed: C-O in OC1CCO1 420.0, C-H in NC=O 392.6